# Computed tautomers (isolated molecules, 298.15 K, machine-learned potential, ±2 kJ/mol)

tautomer A	tautomer B	ΔH (A to B) (kJ/mol)	ΔG (A to B) (kJ/mol)	B at equilibrium (%)
NS(=O)(=O)C1(C=NO)CCCCCCO1	NS(=O)(=O)C1(CN=O)CCCCCCO1	68.5	70.5	<1
CC(=O)Oc1c(F)cccc1CN	C=C(O)Oc1c(F)cccc1CN	90.5	97.9	<1
CC(=O)OCCCCC(N)=O	CC(=O)OCCCCC(=N)O	57.3	54.8	<1
CC(=O)OCCCCC(N)=O	C=C(O)OCCCC=C(N)O	204.7	207.6	<1
CC(=O)OCCCCC(N)=O	C=C(O)OCCCCC(=N)O	165.4	164.8	<1
CC(=O)OCCCCC(N)=O	C=C(O)OCCCCC(N)=O	114.4	112.1	<1
O=C(O)C1CCCc2ccncc21	OC(O)=C1CCCc2ccncc21	88.5	87.3	<1